Bonds broken and formed (computed, gas phase, 298.15 K, bond dissociation enthalpies in kcal/mol, ±0.5 kcal/mol):

CC(CCO)C(F)(F)F + methane, C -> CCC(CCO)C(F)(F)F + hydrogen, [H][H]; broken C-H in CC(CCO)C(F)(F)F 102.5, C-H in methane, C 104.7; formed C-C in CCC(CCO)C(F)(F)F 88.5, H-H in hydrogen, [H][H] 104.1; ΔH 207.2 - 192.6 = 14.6 kcal/mol